# Conformers of O[C@@H]1C[C@@H]1/C=C\Oc1ccccc1 (computed, gas phase, atoms numbered as in the SMILES, hydrogens last, ±0.4 kJ/mol)

conformer,shape,ΔE (kJ/mol)
1,H14-O1-C2-C3 145°; C3-C4-C5-C6 147°; C5-C6-O7-C8 -144°; C6-O7-C8-C9 -157°,0.00
2,H14-O1-C2-C3 144°; C3-C4-C5-C6 144°; C5-C6-O7-C8 151°; C6-O7-C8-C9 157°,0.20
3,H14-O1-C2-C3 130°; C3-C4-C5-C6 -124°; C5-C6-O7-C8 -151°; C6-O7-C8-C9 29°,1.26
4,H14-O1-C2-C3 136°; C3-C4-C5-C6 -123°; C5-C6-O7-C8 155°; C6-O7-C8-C9 148°,2.47
5,H14-O1-C2-C3 134°; C3-C4-C5-C6 -123°; C5-C6-O7-C8 159°; C6-O7-C8-C9 149°,2.56